Computed proton affinities (gas phase, 298.15 K, machine-learned potential, ±0.6 kcal/mol):

CC(C)(C)c1cc(C(=O)Nc2cnco2)no1:

ion formed,atom,proton affinity (kcal/mol)
CC(C)(C)c1cc(C(=O)Nc2c[nH+]co2)no1,N,217.9
CC(C)(C)c1cc(C(=[OH+])Nc2cnco2)no1,O,205.0
CC(C)(C)c1cc(C(=O)Nc2cnco2)[nH+]o1,N,204.7

CC(C)(C)c1csc(CO)n1:

ion formed,atom,proton affinity (kcal/mol)
CC(C)(C)c1csc(CO)[nH+]1,N,226.5

CC(=O)OCC(=N)N:

ion formed,atom,proton affinity (kcal/mol)
CC(=O)OCC(N)=[NH2+],N,232.6

CC(C)(C)OC(OC(=O)c1cc[nH]n1)c1c[nH]cc1O:

ion formed,atom,proton affinity (kcal/mol)
CC(C)(C)OC(OC(=O)c1cc[nH][nH+]1)c1c[nH]cc1O,N,224.3
CC(C)(C)OC(OC(=[OH+])c1cc[nH]n1)c1c[nH]cc1O,O,223.0
CC(C)(C)[OH+]C(OC(=O)c1cc[nH]n1)c1c[nH]cc1O,O,216.0

NC(=O)C=CC=Nc1ccccc1:

ion formed,atom,proton affinity (kcal/mol)
NC(=O)C=CC=[NH+]c1ccccc1,N,233.1
NC(=[OH+])C=CC=Nc1ccccc1,O,212.6

CS(=O)C1CCOC1=O:

ion formed,atom,proton affinity (kcal/mol)
CS(=[OH+])C1CCOC1=O,O,210.0
CS(=O)C1CCOC1=[OH+],O,206.3

CC(C)Nc1ccccc1N=CC12CCCCC1CC2:

ion formed,atom,proton affinity (kcal/mol)
CC(C)Nc1ccccc1[NH+]=CC12CCCCC1CC2,N,235.7
CC(C)[NH2+]c1ccccc1N=CC12CCCCC1CC2,N,232.8